**Conformers, computed (isolated molecules, atoms numbered as in the SMILES, hydrogens last, machine-learned potential, ±0.4 kJ/mol)**

CS[C@H]1CN[C@H]2C[C@H](S(C)(=O)=O)C[C@H]2COC1:

conformer: shape, energy above the lowest (kJ/mol)
1: C1-S2-C3-C4 82°; C7-C8-S9-C10 70°, 0.0
2: C1-S2-C3-C4 56°; C7-C8-S9-C10 175°, 1.8
3: C1-S2-C3-C4 -52°; C7-C8-S9-C10 -179°, 1.9
4: C1-S2-C3-C4 166°; C7-C8-S9-C10 -179°, 2.0
5: C1-S2-C3-C4 167°; C7-C8-S9-C10 69°, 2.6

CS[C@H]1CN[C@H]2C[C@H](S(C)(=O)=O)C[C@@H]2COC1:

1: C1-S2-C3-C4 80°; C7-C8-S9-C10 69°, 0.0
2: C1-S2-C3-C4 -63°; C7-C8-S9-C10 69°, 0.9
3: C1-S2-C3-C4 83°; C7-C8-S9-C10 70°, 3.4
4: C1-S2-C3-C4 78°; C7-C8-S9-C10 69°, 3.9
5: C1-S2-C3-C4 -60°; C7-C8-S9-C10 69°, 4.7

CS[C@H]1CN[C@@H]2C[C@H](S(C)(=O)=O)C[C@@H]2COC1:

1: C1-S2-C3-C4 79°; C7-C8-S9-C10 -173°, 0.0
2: C1-S2-C3-C4 78°; C7-C8-S9-C10 178°; hydrogen bond N5-H···O12 2.19 Å, 3.6
3: C1-S2-C3-C4 -71°; C7-C8-S9-C10 62°, 3.9
4: C1-S2-C3-C4 -54°; C7-C8-S9-C10 74°, 4.5
5: C1-S2-C3-C4 77°; C7-C8-S9-C10 61°, 5.5

CS[C@H]1CN[C@@H]2CCC[C@]21N(C)C:

1: C1-S2-C3-C4 168°; C9-C10-N11-C12 -160°, 0.0
2: C1-S2-C3-C4 65°; C9-C10-N11-C12 75°, 4.1
3: C1-S2-C3-C4 164°; C9-C10-N11-C12 51°, 8.0

CS[C@H]1CNC[C@@H](Nc2nccnn2)C1:

1: C1-S2-C3-C4 67°; C6-C7-N8-C9 -77°; C7-N8-C9-N10 175°; S2 on C3 equatorial; N8 on C7 equatorial, 0.0
2: C1-S2-C3-C4 168°; C6-C7-N8-C9 -76°; C7-N8-C9-N10 175°; S2 on C3 equatorial; N8 on C7 equatorial, 1.1
3: C1-S2-C3-C4 68°; C6-C7-N8-C9 -77°; C7-N8-C9-N10 -7°; S2 on C3 equatorial; N8 on C7 equatorial, 1.5
4: C1-S2-C3-C4 170°; C6-C7-N8-C9 -163°; C7-N8-C9-N10 -172°; S2 on C3 equatorial; N8 on C7 equatorial, 1.5
5: C1-S2-C3-C4 70°; C6-C7-N8-C9 -161°; C7-N8-C9-N10 -171°; S2 on C3 equatorial; N8 on C7 equatorial, 1.7

CS[C@H]1CNC[C@@](S)([C@@H](C)C(=O)O)C1:

1: C1-S2-C3-C4 164°; C6-C7-S8-H24 71°; C6-C7-C9-C10 -176°; C7-C9-C11-O12 -45°; C9-C11-O13-H29 177°; S2 on C3 equatorial; S8 on C7 axial; C9 on C7 equatorial, 0.0
2: C1-S2-C3-C4 71°; C6-C7-S8-H24 52°; C6-C7-C9-C10 -53°; C7-C9-C11-O12 -72°; C9-C11-O13-H29 180°; S2 on C3 equatorial; S8 on C7 axial; C9 on C7 equatorial, 4.9
3: C1-S2-C3-C4 73°; C6-C7-S8-H24 -177°; C6-C7-C9-C10 163°; C7-C9-C11-O12 -114°; C9-C11-O13-H29 -180°; S2 on C3 equatorial; S8 on C7 axial; C9 on C7 equatorial, 8.4
4: C1-S2-C3-C4 69°; C6-C7-S8-H24 -62°; C6-C7-C9-C10 -50°; C7-C9-C11-O12 -73°; C9-C11-O13-H29 180°; S2 on C3 equatorial; S8 on C7 axial; C9 on C7 equatorial, 9.4
5: C1-S2-C3-C4 171°; C6-C7-S8-H24 -72°; C6-C7-C9-C10 64°; C7-C9-C11-O12 -69°; C9-C11-O13-H29 -180°; S2 on C3 equatorial; S8 on C7 axial; C9 on C7 equatorial, 11.9